# Proton affinities (computed, gas phase, 298.15 K, ±0.5 kcal/mol)

## NC(=O)CS(=O)(=O)NCF

ion formed: atom, proton affinity (kcal/mol)
- NC(=[OH+])CS(=O)(=O)NCF: O, 206.0

## CC(CS)S(C)(=O)=O

- CC(CS)S(C)(=O)=[OH+]: O, 200.3

## SC1CO1 (mercaptooxirane)

- [SH2+]C1CO1: S, 180.3